Bond dissociation enthalpies (calculated, isolated molecules, 298.15 K, some bonds left out, ±2 kJ/mol)

**CCCCCOOC**

bond: radicals formed, bond dissociation enthalpy (kJ/mol)
O-O: CCCCC[O] + C[O] (methoxy radical), 160
C-O: CCCCCO[O] + [CH3] (methyl radical), 277
C-O: [CH2]CCCC + CO[O], 288
C-C: [CH2]C (ethyl radical) + [CH2]CCOOC, 369
C-C: [CH3] (methyl radical) + [CH2]CCCOOC, 374
C-C: [CH2]CC + [CH2]COOC, 377
C-H: C[CH]CCCOOC + [H] (hydrogen atom), 413
C-H: CC[CH]CCOOC + [H] (hydrogen atom), 413
C-H: CCC[CH]COOC + [H] (hydrogen atom), 416
C-H: [CH2]CCCCOOC + [H] (hydrogen atom), 426

**N#CC1CC(F)C(=O)O1**

C-H: N#C[C]1CC(F)C(=O)O1 + [H] (hydrogen atom), 373
C-H: N#CC1C[C](F)C(=O)O1 + [H] (hydrogen atom), 393
C-H: N#CC1[CH]C(F)C(=O)O1 + [H] (hydrogen atom), 428
C-F: N#CC1C[CH]C(=O)O1 + [F] (fluorine atom), 430
C-C: [C]#N + O=C1O[CH]CC1F, 468